## Bond strengths of COCCc1cccc(Br)c1 (computed, isolated molecules, 298.15 K, from a machine-learned potential, ±0.5 kcal/mol)

| bond | radicals formed | bond dissociation enthalpy (kcal/mol) |
| --- | --- | --- |
| C-C | [CH2]OC + [CH2]c1cccc(Br)c1 | 74.9 |
| C-Br | COCCc1c[c]ccc1 + [Br] (bromine atom) | 82.2 |
| C-O | [CH3] (methyl radical) + [O]CCc1cccc(Br)c1 | 83.9 |
| C-O | C[O] (methoxy radical) + [CH2]Cc1cccc(Br)c1 | 86.4 |
| C-H | COC[CH]c1cccc(Br)c1 + [H] (hydrogen atom) | 89.2 |
| C-H | CO[CH]Cc1cccc(Br)c1 + [H] (hydrogen atom) | 95.0 |
| C-H | [CH2]OCCc1cccc(Br)c1 + [H] (hydrogen atom) | 96.4 |
| C-C | [CH2]COC + Brc1c[c]ccc1 | 103.9 |
| C-H | COCCc1c[c]cc(Br)c1 + [H] (hydrogen atom) | 112.6 |
| C-H | COCCc1[c]ccc(Br)c1 + [H] (hydrogen atom) | 113.1 |
| C-H | COCCc1[c]c(Br)ccc1 + [H] (hydrogen atom) | 113.7 |
| C-H | COCCc1cc[c]c(Br)c1 + [H] (hydrogen atom) | 114.2 |